Molecules heated until they break, 1.5 ps at each temperature, computed

SMILES                                                                                                          first breaks at (K)  bonds broken           pieces
O=C(C#CN=N[SiH](N=NC#CC(=O)c1ccccc1)[Si](N=NC#CC(=O)c1ccccc1)(N=NC#CC(=O)c1ccccc1)N=NC#CC(=O)c1ccccc1)c1ccccc1  2500                 C–N, 3 N–Si and Si–Si  C18H11N4O2Si, C9H5N2OSi, C9H5N2O, C9H5O and N2
C=CNC12CC(NC34CC5CC(CCC(=O)NO)(CC(C[SiH2]OOC)(C5)C3)C4)(C1)C2                                                   2500                 C–C and O–O            C21H34N3O3Si and CH3O
N#CSC[Si](CSC#N)(CSC#N)CSC#N                                                                                    4000                 2 C–S and C–Si         C5H6N2S2Si, CH2S, CNS and CN
CC(C)(SOC=O)C12CC3CC(C1)CC(C(C)(C)SOC=O)(C3)C2                                                                  3200                 3 C–C, C–H and 2 C–S   C16H25, 2 CHO2S and H
CC(C)(OC1COC(c2ccc(C=O)cc2)COC(OOPCl)CO1)c1ccccc1                                                               2500                 C–C, 2 C–O and O–O     C12H12O5, C9H11, PHClO and CH2O
CC12CC3(C)CC(C)(C1)CC(C)(C2)C3                                                                                  4000                 5 C–C                  C12H18 and 2 CH3
CC(C)([SiH2]C(F)(F)c1ccccc1)S(=O)(=O)OC(=O)[SiH2]Cl                                                             1800                 C–O and C–Si           C10H15ClF2O3SSi2 and CO
CO/N=N/OC(=O)C12C3C4C1(C(=O)O/N=N/OC)C1(C(=O)O/N=N/OC)C4(C(=O)O/N=N/OC)C3(C(=O)O/N=N/OC)C21C(=O)O/N=N/OC        1800                 2 C–C and 4 N–O        C16H14N8O12, 2 CH3O, 2 CO2 (carbon dioxide) and 2 N2

* * *

| SMILES | first breaks at (K) | bonds broken | pieces |
| --- | --- | --- | --- |
| C=CSSC#Cc1cc(F)c2ccc3ccc(NNOSNO)c4ccc1c2c34 | 1000 | N–O | C20H12FN2S2 and H2NSO2 |
| BC#CC#C[Si](C#CC#CB)(C#CC#CB)C#CC#CB | none up to 4000 | none | C16H8B4Si |
| Brc1cc2c(Br)c(Br)ccc2c(Br)c1Br | 4000 | Br–C | C10H3Br4 and Br |
| [N-]=[N+]=N[SiH2]c1ccc2c(c1)C1c3ccc(BS/N=N/C4CCCCC4)cc3C2c2cc(C#CSC(=O)O)ccc21 | 1800 | C–N and N–S | C23H15BN3O2S2Si, C6H11 and N2 (nitrogen) |
| O=[N+]([O-])[SiH2]C12CC3([SiH2][N+](=O)[O-])CC([SiH2][N+](=O)[O-])(C1)CC([SiH2][N+](=O)[O-])(C2)C3 | 2500 | C–C, C–Si, N=O, N–O, 4 N–Si and Si–H | C10H18N2O5Si3, SiH2O and 2 NO |
| O=C(NC(=O)P1(C(=O)NC(=O)O[SiH3])=NP(C(=O)NC(=O)O[SiH3])(C(=O)NC(=O)O[SiH3])=NP(C(=O)NC(=O)O[SiH3])(C(=O)NC(=O)O[SiH3])=N1)O[SiH3] | 3200 | 4 C–N, 6 C–P, 3 N=P, N–H and 2 O–Si | C2H4N2O3PSi, C2H3NO3Si, CH5NO2Si, 2 CH4NO2Si, CHNO and 7 other small pieces |
| [N-]=[N+]=NC(=O)OC(=O)c1cc(C(=O)OC(=O)N=[N+]=[N-])c2ccc3cccc4ccc1c2c43 | 2500 | 2 C–C, C–N, 2 C–O and N=N | C16H8, N3, 2 CO2 (carbon dioxide), CNO, CO (carbon monoxide) and N2 |
| O=C(N[SiH2]Br)NC1CC12CC2NC(=O)N[SiH2]Br | 4000 | Br–Si, C=O, 3 C–C, 3 C–H, C–N, N–H and N–Si | C4H5BrN2OSi, C3H4N2, SiH2O, HBr (hydrogen bromide) and 2 H |
| NNC(=O)[SiH2]C1CC([SiH2]C(=O)NN)C1[SiH2]C(=O)NN | 3200 | N–N | C7H18N5O3Si3 and H2N |
| ONC#CC1CC(C#CNO)CC(C#CNO)C1 | 2500 | N–O | C12H14N3O2 and HO |
| O=C(ONNC1CCCCC1)c1ccc(Cc2ccc(C(=O)ONNC3CCCCC3)cc2)cc1 | 1000 | 2 N–H and 2 N–O | C15H12O4 and 2 C6H12N2 |
| O=C(NNNC12CC3CC(CC(C3)C1)C2)S[SiH2]NO | 2500 | N–H and N–N | C10H16N2 and CH6N2O2SSi |
| NC(F)(F)OC(=O)[SiH](C(=O)OC(N)(F)F)C(=O)OC(N)(F)F | 1800 | C–N, 2 C–O and 2 C–Si | C3H7F4N3O3Si, CF2O and 2 CO |
| FC(F)(OOBr)OOC12CC3CC(OOC(F)(F)OOBr)(C1)CC(OOC(F)(F)OOBr)(C3)C2 | 2500 | Br–O, 2 C–C, 2 C–H, 3 C–O and 4 O–O | C10H12O2, CHF2O2, 2 CF2O, 2 BrO, 2 O2 (oxygen) and Br |
| SN=NB1N(N=NS)BN(N=NS)BN1N=NS | 1000 | B–N and N–S | B3H6N9S4 and N2 (nitrogen) |
| CC(C)(CC(C)(C)C(=O)N/N=N/P)C(=O)N/N=N/P | 2500 | C–C, C–H, 2 N–N and 2 N–P | C8H15NO, CHNO, 2 H2P and 2 N2 |
| N#C/C=C/O[SiH2]C(=O)OCO | 2500 | C–O and C–Si | C4H7NO3Si and CO (carbon monoxide) |
| PNc1ccc2c(NP)ccc(NP)c2c1NP | 3200 | 2 N–H and 2 N–P | C10H12N4P2 and 2 H2P |
| CCC12CC(OC)(C1)C2 | 3200 | 3 C–C | C7H11O and CH3 |
| [SiH3][SiH2]B1NB([SiH2][SiH3])N([SiH2][SiH3])B([SiH2][SiH3])N1[SiH2][SiH3] | 3200 | B–Si | B3Si8H21N3 and H5Si2 |

* * *

SMILES                                                                    first breaks at (K)  bonds broken                   pieces
[N-]=[N+]=NOCc1cc(OP)c2ccc3cc(N=[N+]=[N-])cc4ccc1c2c43                    1800                 C–O and N=N                    C17H11N3OP, N2 and NO
N#CC12CC(C#C[N+](=O)[O-])(C1)C2                                           4000                 4 C–C and C–N                  C8H6N and NO2
CC(C)(/C=C/C12CC3CC(CC(C3)C1)C2)S[PH]1=N[PH](C(C)(C)OOSSC2CC2)=N[PH2]=N1  1000                 C–P and O–O                    C15H27N3P3S, C3H5OS2 and C3H6O
O=CC12CC(C3CC34CC4c3ccc(C(F)(F)C(=O)O)cc3)(C1)C2                          4000                 7 C–C and C–O                  C8H10O, C9H7, CF2, CO and HO
BBC1CC12CC2C=O                                                            3200                 B–B, 2 B–H, C–C and 2 C–H      C6H8BO and BH2
N#CCOP[Si](N)(P)[SiH](BC1CCCCC1)[N+](=O)[O-]                              3200                 B–Si, N=O, N–Si and P–Si       C6H17BNOPSi2, C2H3NOP and NO
ONc1ccc(NC#Cc2ccc(C3CCCCC3)cc2)cc1                                        3200                 N–O                            C20H21N2 and HO
O=C[SiH]1O[SiH2]O[SiH](C(=O)/N=N/C(=O)C23CC4CC(CC(C4)C2)C3)O1             3200                 3 C–C, 2 C–N, C–Si and 3 Si–H  C10H15, CH2O4Si3, 2 CO (carbon monoxide), N2, H2 (hydrogen) and H

* * *

| SMILES | first breaks at (K) | bonds broken | pieces |
| --- | --- | --- | --- |
| CC(C)(c1ccc([N+](=O)[O-])cc1)C1CCCC(N=[N+]=[N-])C1 | 3200 | N=N | C15H20N2O2 and N2 (nitrogen) |
| Cc1ccc2ccc3c(C)ccc4ccc1c2c43 | none up to 4000 | none | C18H14 |
| ClOC12CC3CC(OCl)(C1)CC(OCl)(C3)C2 | 3200 | 3 Cl–O, 2 C–C and C–H | C10H13O3 and 3 Cl |
| CC(C)(NNC#CO)C12C3C4C1C1(C(C)(C)NNC#CO)C2C3C41C(C)(C)NNC#CO | 1800 | N–N | C21H30N5O2 and C2H2NO |
| O=CNC(=O)OC(=O)C(=O)c1cccc(C(=O)C(=O)OC(=O)NC=O)c1 | 4000 | 4 C–C, 2 C–N and 2 C–O | C6H4, 2 CH2NO, 2 CO2 (carbon dioxide) and 4 CO |
| O=C/C=C/c1ccc(C2C(c3ccc(/C=C/C=O)cc3)C(c3ccc(/C=C/C=O)cc3)C2c2ccc(/C=C/C=O)cc2)cc1 | 3200 | 2 C–C | 2 C20H16O2 |
| c1ccc(Cc2ccccc2)cc1 | 4000 | C~C, C–C and C–H | C7H7, C6H4 and H |
| O=CC12CC(NSSc3cc4ccc5ccc(SSNC67CC(C=O)(C6)C7)c6ccc(c3SSNC37CC(C=O)(C3)C7)c4c56)(C1)C2 | 3200 | 6 C–C, 2 C–H and 2 N–S | C22H15NOS6, C6H6NO, C4H5O, C2H3N and 2 H |
| N#C/N=N/SSC(F)(F)C12CC(C(F)(F)SS/N=N/C#N)(C1)C2 | 2500 | 2 C–N and 2 N–S | C7H6F4S4, 2 CN and 2 N2 |
| [N-]=[N+]=NC#CNC#CCC#CNC#CN=[N+]=[N-] | 1800 | N=N | C9H4N6 and N2 (nitrogen) |
| C1C2CC3CC1CC(CC1CC14CC4CC14CC5CC(CC(C5)C1)C4)(C2)C3 | 4000 | 5 C–C and 2 C–H | C24H34, C3H5 and H |
| CC(C)(C)C(F)(F)NOC1CC12CC2ONC(F)(F)C(C)(C)C | 2500 | 3 C–C, C–F, C–H and 2 N–O | C5H10F2N, C5H10FN, C4H5O, HF and CO |